**Calculated bonds broken and formed (gas phase, 298.15 K, bond dissociation enthalpies in kJ/mol, ±3 kJ/mol)**

NC(=O)C1CCN(c2ccccc2)C(=O)C1 + C (methane) → Cc1ccccc1 (toluene) + NC(=O)C1CCNC(=O)C1; broken C-N in NC(=O)C1CCN(c2ccccc2)C(=O)C1 435.0, C-H in C (methane) 438.0; formed C-C in Cc1ccccc1 (toluene) 431.1, N-H in NC(=O)C1CCNC(=O)C1 448.4; ΔH 873.0 - 879.5 = -6.5 kJ/mol

COC1CCN(C2CC2)CC1 + [H][H] (hydrogen) → C1CCN(C2CC2)CC1 + CO (methanol); broken C-O in COC1CCN(C2CC2)CC1 362.7, H-H in [H][H] (hydrogen) 435.4; formed C-H in C1CCN(C2CC2)CC1 415.3, O-H in CO (methanol) 438.1; ΔH 798.1 - 853.4 = -55.3 kJ/mol

NC(=O)C1CC1C=Cc1ccc(Cl)cc1 + C (methane) → Cc1ccc(Cl)cc1 + C=CC1CC1C(N)=O; broken C-C in NC(=O)C1CC1C=Cc1ccc(Cl)cc1 496.9, C-H in C (methane) 438.0; formed C-C in Cc1ccc(Cl)cc1 434.6, C-H in C=CC1CC1C(N)=O 470.1; ΔH 934.9 - 904.7 = 30.2 kJ/mol

C=Cc1ccnc(OC(F)(F)F)n1 + ClCl (chlorine) → C=CCl (vinyl chloride) + FC(F)(F)Oc1nccc(Cl)n1; broken C-C in C=Cc1ccnc(OC(F)(F)F)n1 477.8, Cl-Cl in ClCl (chlorine) 242.0; formed C-Cl in C=CCl (vinyl chloride) 396.0, C-Cl in FC(F)(F)Oc1nccc(Cl)n1 386.7; ΔH 719.8 - 782.7 = -62.9 kJ/mol

CC(=O)Oc1cnc(CO)nc1 + ClCl (chlorine) → CC(=O)OCl + OCc1ncc(Cl)cn1; broken O-C in CC(=O)Oc1cnc(CO)nc1 418.7, Cl-Cl in ClCl (chlorine) 242.0; formed O-Cl in CC(=O)OCl 196.7, C-Cl in OCc1ncc(Cl)cn1 405.5; ΔH 660.7 - 602.2 = 58.5 kJ/mol